## Conformers (computed, gas phase, atoms numbered as in the SMILES, hydrogens last, ±0.1 kcal/mol)

### C[S@](=O)[C@H]1CCC=C1CCl

| conformer | shape | relative energy (kcal/mol) |
| --- | --- | --- |
| 1 | C1-S2-C4-C5 76°; C7-C8-C9-Cl10 -122° | 0.00 |
| 2 | C1-S2-C4-C5 -63°; C7-C8-C9-Cl10 -2° | 0.33 |
| 3 | C1-S2-C4-C5 75°; C7-C8-C9-Cl10 -4° | 1.86 |
| 4 | C1-S2-C4-C5 154°; C7-C8-C9-Cl10 -129° | 1.87 |
| 5 | C1-S2-C4-C5 153°; C7-C8-C9-Cl10 -111° | 2.65 |

### C[S@](=O)[C@@H]1CCC=C1CCl

| conformer | shape | relative energy (kcal/mol) |
| --- | --- | --- |
| 1 | C1-S2-C4-C5 -83°; C7-C8-C9-Cl10 114° | 0.00 |
| 2 | C1-S2-C4-C5 -67°; C7-C8-C9-Cl10 6° | 1.24 |
| 3 | C1-S2-C4-C5 56°; C7-C8-C9-Cl10 116° | 1.38 |
| 4 | C1-S2-C4-C5 63°; C7-C8-C9-Cl10 -106° | 1.62 |
| 5 | C1-S2-C4-C5 -156°; C7-C8-C9-Cl10 111° | 1.74 |

### CC(=O)CCC(=O)SCS

| conformer | shape | relative energy (kcal/mol) |
| --- | --- | --- |
| 1 | C1-C2-C4-C5 168°; C2-C4-C5-C6 -66°; C4-C5-C6-O7 -21°; C5-C6-S8-C9 177°; C6-S8-C9-S10 -76° | 0.00 |
| 2 | C1-C2-C4-C5 -165°; C2-C4-C5-C6 66°; C4-C5-C6-O7 11°; C5-C6-S8-C9 -179°; C6-S8-C9-S10 -79° | 0.23 |
| 3 | C1-C2-C4-C5 179°; C2-C4-C5-C6 -179°; C4-C5-C6-O7 0°; C5-C6-S8-C9 -179°; C6-S8-C9-S10 76° | 1.23 |
| 4 | C1-C2-C4-C5 167°; C2-C4-C5-C6 -65°; C4-C5-C6-O7 -19°; C5-C6-S8-C9 179°; C6-S8-C9-S10 177° | 1.69 |
| 5 | C1-C2-C4-C5 -155°; C2-C4-C5-C6 84°; C4-C5-C6-O7 91°; C5-C6-S8-C9 175°; C6-S8-C9-S10 -75° | 2.13 |

### CN(C)C1(CN)CCC1

| conformer | shape | relative energy (kcal/mol) |
| --- | --- | --- |
| 1 | C1-N2-C4-C5 159°; N2-C4-C5-N6 -60°; C4-C5-N6-H18 56° | 0.00 |
| 2 | C1-N2-C4-C5 -56°; N2-C4-C5-N6 -62°; C4-C5-N6-H18 -179° | 0.94 |
| 3 | C1-N2-C4-C5 -60°; N2-C4-C5-N6 -56°; C4-C5-N6-H18 -71° | 1.00 |
| 4 | C1-N2-C4-C5 65°; N2-C4-C5-N6 -177°; C4-C5-N6-H18 78° | 2.13 |
| 5 | C1-N2-C4-C5 -176°; N2-C4-C5-N6 -173°; C4-C5-N6-H18 78° | 3.22 |

### CSc1ccc(C#C[C@]2(C(N)=O)CC[C@]2(Cl)/C=C/S(C)(=O)=O)cc1

| conformer | shape | relative energy (kcal/mol) |
| --- | --- | --- |
| 1 | C1-S2-C3-C4 178°; C8-C9-C10-N11 25°; C9-C10-N11-H30 176°; C14-C15-C17-C18 139°; C17-C18-S19-C20 115° | 0.00 |
| 2 | C1-S2-C3-C4 177°; C8-C9-C10-N11 25°; C9-C10-N11-H30 178°; C14-C15-C17-C18 6°; C17-C18-S19-C20 -110° | 0.22 |
| 3 | C1-S2-C3-C4 -176°; C8-C9-C10-N11 23°; C9-C10-N11-H30 179°; C14-C15-C17-C18 5°; C17-C18-S19-C20 -113° | 2.39 |
| 4 | C1-S2-C3-C4 176°; C8-C9-C10-N11 38°; C9-C10-N11-H30 -173°; C14-C15-C17-C18 -157°; C17-C18-S19-C20 117° | 3.62 |

### CSc1ccc(C#C[C@]2(C(N)=O)CC[C@]2(Cl)/C=C\S(C)(=O)=O)cc1

| conformer | shape | relative energy (kcal/mol) |
| --- | --- | --- |
| 1 | C1-S2-C3-C4 -2°; C8-C9-C10-N11 40°; C9-C10-N11-H30 170°; C14-C15-C17-C18 -180°; C17-C18-S19-C20 -97°; hydrogen bond N11-H···O22 2.09 Å | 0.00 |
| 2 | C1-S2-C3-C4 178°; C8-C9-C10-N11 44°; C9-C10-N11-H30 168°; C14-C15-C17-C18 -178°; C17-C18-S19-C20 138°; hydrogen bond N11-H···O22 2.02 Å | 1.42 |
| 3 | C1-S2-C3-C4 1°; C8-C9-C10-N11 44°; C9-C10-N11-H30 168°; C14-C15-C17-C18 -179°; C17-C18-S19-C20 141°; hydrogen bond N11-H···O21 2.04 Å | 1.46 |
| 4 | C1-S2-C3-C4 -2°; C8-C9-C10-N11 -111°; C9-C10-N11-H30 -2°; C14-C15-C17-C18 18°; C17-C18-S19-C20 159° | 3.99 |